Molecules in contact, computed (gas phase, best geometry found, against the relaxed molecules far apart, ±0.1 kcal/mol)

pair	binding energy (kcal/mol)
SCC1CC1 with CF	2.5
CC(=C=O)C[SiH3] with FC(F)F	3.4
N#C[C@@H](N)CBr with CF	5.1
SC[C@@H]1CO1 with c1ccncc1	5.3
C[C@@H](O)[N+](=O)[O-] with CF	6.2
C[C@@H](O)C(O)O with CNC(C)=O	6.4
NCCO with CO	9.4
O=CNC(=O)O with O	11.2

18
SCC1CC1 and CF, binding energy 2.5 kcal/mol
S 1.625 -0.070 -1.537
C -0.193 -0.047 -1.462
C -0.756 1.182 -0.814
C -2.079 1.085 -0.104
C -0.807 1.267 0.680
H 1.762 1.031 -2.284
H -0.585 -0.183 -2.468
H -0.447 -0.931 -0.877
H -0.565 2.107 -1.343
H -2.551 0.114 -0.067
H -2.758 1.920 -0.180
H -0.628 2.226 1.140
H -0.438 0.413 1.230
C 1.754 -2.025 1.636
F 0.416 -1.962 1.268
H 1.823 -1.855 2.707
H 2.131 -3.013 1.385
H 2.296 -1.259 1.090

19
CC(=C=O)C[SiH3] and FC(F)F, binding energy 3.4 kcal/mol
C -0.915 -0.909 1.360
C -1.034 -0.571 -0.103
C -0.540 -1.384 -1.007
O -0.075 -2.092 -1.816
C -1.726 0.706 -0.528
Si -0.630 2.219 -0.302
H -0.364 -1.833 1.516
H -1.907 -1.020 1.801
H -0.394 -0.114 1.894
H -2.022 0.659 -1.578
H -2.649 0.816 0.046
H -0.116 2.290 1.079
H 0.509 2.122 -1.235
H -1.396 3.449 -0.593
F 2.193 -1.907 0.544
C 2.624 -0.865 -0.167
F 2.352 0.245 0.519
F 3.944 -0.965 -0.293
H 2.143 -0.846 -1.139

16
N#C[C@@H](N)CBr and CF, binding energy 5.1 kcal/mol
N -1.661 -0.043 -1.562
C -1.246 0.550 -0.660
C -0.734 1.231 0.552
N -0.793 0.397 1.741
C 0.707 1.678 0.362
Br 0.880 2.894 -1.134
H -1.354 2.113 0.712
H -1.753 0.221 2.003
H -0.357 -0.497 1.554
H 1.032 2.208 1.249
H 1.355 0.831 0.164
C 0.775 -2.360 -1.059
F 0.909 -1.588 0.097
H 0.854 -3.405 -0.775
H -0.191 -2.143 -1.504
H 1.577 -2.088 -1.739